**Bond dissociation enthalpy by substituent (calculated, gas phase, 298.15 K, ±0.5 kcal/mol)**

{"substituent": "carbamoyl", "molecule": "COCC(O)(O)CC(N)=O", "product": "COCC(O)(O)[CH]C(N)=O + [H]", "bond_dissociation_enthalpy_kcal_per_mol": 99.3}
{"substituent": "phenyl", "molecule": "COCC(O)(O)Cc1ccccc1", "product": "COCC(O)(O)[CH]c1ccccc1 + [H]", "bond_dissociation_enthalpy_kcal_per_mol": 91.5}
{"substituent": "H", "molecule": "COCC(C)(O)O", "product": "[CH2]C(O)(O)COC + [H]", "bond_dissociation_enthalpy_kcal_per_mol": 103.7}
{"substituent": "hydroxymethyl", "molecule": "COCC(O)(O)CCO", "product": "COCC(O)(O)[CH]CO + [H]", "bond_dissociation_enthalpy_kcal_per_mol": 101.9}
{"substituent": "2-furyl", "molecule": "COCC(O)(O)Cc1ccco1", "product": "COCC(O)(O)[CH]c1ccco1 + [H]", "bond_dissociation_enthalpy_kcal_per_mol": 88.4}
{"substituent": "cyanomethyl", "molecule": "COCC(O)(O)CCC#N", "product": "COCC(O)(O)[CH]CC#N + [H]", "bond_dissociation_enthalpy_kcal_per_mol": 103.0}

{"substituent": "dimethylamino", "molecule": "CN(C)CNC(=O)NCCc1ccccc1", "product": "CN(C)CN[C]=O + [NH]CCc1ccccc1", "bond_dissociation_enthalpy_kcal_per_mol": 97.6}
{"substituent": "hydroxy", "molecule": "O=C(NCO)NCCc1ccccc1", "product": "O=[C]NCO + [NH]CCc1ccccc1", "bond_dissociation_enthalpy_kcal_per_mol": 98.2}
{"substituent": "trifluoromethyl", "molecule": "O=C(NCCc1ccccc1)NCC(F)(F)F", "product": "O=[C]NCC(F)(F)F + [NH]CCc1ccccc1", "bond_dissociation_enthalpy_kcal_per_mol": 97.8}
{"substituent": "fluoro", "molecule": "O=C(NCF)NCCc1ccccc1", "product": "O=[C]NCF + [NH]CCc1ccccc1", "bond_dissociation_enthalpy_kcal_per_mol": 97.3}
{"substituent": "isopropyl", "molecule": "CC(C)CNC(=O)NCCc1ccccc1", "product": "CC(C)CN[C]=O + [NH]CCc1ccccc1", "bond_dissociation_enthalpy_kcal_per_mol": 95.7}
{"substituent": "hydroxymethyl", "molecule": "O=C(NCCO)NCCc1ccccc1", "product": "O=[C]NCCO + [NH]CCc1ccccc1", "bond_dissociation_enthalpy_kcal_per_mol": 96.6}
{"substituent": "amino", "molecule": "NCNC(=O)NCCc1ccccc1", "product": "NCN[C]=O + [NH]CCc1ccccc1", "bond_dissociation_enthalpy_kcal_per_mol": 96.0}
{"substituent": "methoxycarbonyl", "molecule": "COC(=O)CNC(=O)NCCc1ccccc1", "product": "COC(=O)CN[C]=O + [NH]CCc1ccccc1", "bond_dissociation_enthalpy_kcal_per_mol": 96.2}

{"substituent": "methylthio", "molecule": "CCCCCSC", "product": "[CH2]CC + [CH2]CSC", "bond_dissociation_enthalpy_kcal_per_mol": 87.9}
{"substituent": "tert-butyl", "molecule": "CCCCCC(C)(C)C", "product": "[CH2]CC + [CH2]CC(C)(C)C", "bond_dissociation_enthalpy_kcal_per_mol": 88.2}
{"substituent": "acetyl", "molecule": "CCCCCC(C)=O", "product": "[CH2]CC + [CH2]CC(C)=O", "bond_dissociation_enthalpy_kcal_per_mol": 89.0}
{"substituent": "amino", "molecule": "CCCCCN", "product": "[CH2]CC + [CH2]CN", "bond_dissociation_enthalpy_kcal_per_mol": 89.0}
{"substituent": "carbamoyl", "molecule": "CCCCCC(N)=O", "product": "[CH2]CC + [CH2]CC(N)=O", "bond_dissociation_enthalpy_kcal_per_mol": 89.3}
{"substituent": "hydroxy", "molecule": "CCCCCO", "product": "[CH2]CC + [CH2]CO", "bond_dissociation_enthalpy_kcal_per_mol": 88.9}
{"substituent": "ethyl", "molecule": "CCCCCCC", "product": "[CH2]CC + [CH2]CCC", "bond_dissociation_enthalpy_kcal_per_mol": 88.7}
{"substituent": "hydroxymethyl", "molecule": "CCCCCCO", "product": "[CH2]CC + [CH2]CCO", "bond_dissociation_enthalpy_kcal_per_mol": 88.8}